**Conformers of COC/C=C/N(C)COc1ccccc1, calculated (gas phase, atoms numbered as in the SMILES, hydrogens last, machine-learned potential, ±0.4 kJ/mol)**

| conformer | shape | energy above the lowest (kJ/mol) |
| --- | --- | --- |
| 1 | C1-O2-C3-C4 -69°; O2-C3-C4-C5 115°; C4-C5-N6-C7 9°; C5-N6-C8-O9 -75°; N6-C8-O9-C10 -178° | 0.0 |
| 2 | C1-O2-C3-C4 -176°; O2-C3-C4-C5 -114°; C4-C5-N6-C7 8°; C5-N6-C8-O9 -77°; N6-C8-O9-C10 -177° | 2.5 |
| 3 | C1-O2-C3-C4 175°; O2-C3-C4-C5 119°; C4-C5-N6-C7 10°; C5-N6-C8-O9 -77°; N6-C8-O9-C10 -177° | 3.2 |
| 4 | C1-O2-C3-C4 -69°; O2-C3-C4-C5 119°; C4-C5-N6-C7 8°; C5-N6-C8-O9 150°; N6-C8-O9-C10 -72° | 4.5 |
| 5 | C1-O2-C3-C4 -68°; O2-C3-C4-C5 -104°; C4-C5-N6-C7 7°; C5-N6-C8-O9 -78°; N6-C8-O9-C10 -177° | 5.8 |